Conformers of C=CCCCN=O (calculated, isolated molecules, atoms numbered as in the SMILES, hydrogens last, ±0.004 eV):

conformer	shape	relative energy (eV)
1	C1-C2-C3-C4 -115°; C2-C3-C4-C5 65°; C3-C4-C5-N6 69°; C4-C5-N6-O7 -123°	0.000
2	C1-C2-C3-C4 -117°; C2-C3-C4-C5 63°; C3-C4-C5-N6 -177°; C4-C5-N6-O7 -117°	0.004
3	C1-C2-C3-C4 -119°; C2-C3-C4-C5 65°; C3-C4-C5-N6 179°; C4-C5-N6-O7 1°	0.007
4	C1-C2-C3-C4 -117°; C2-C3-C4-C5 180°; C3-C4-C5-N6 67°; C4-C5-N6-O7 -123°	0.008
5	C1-C2-C3-C4 121°; C2-C3-C4-C5 -64°; C3-C4-C5-N6 -173°; C4-C5-N6-O7 -111°	0.014